A relaxed molecule: calculated positions (Å); atoms in the order of the SMILES, hydrogens last

Positions:
C1 -0.149 1.961 0.595
N2 -0.123 1.023 -0.518
C3 1.108 1.133 -1.291
N4 -0.299 -0.289 -0.061
C5 0.520 -0.994 0.784
C6 -0.031 -2.242 0.945
C7 -1.220 -2.288 0.169
C8 -1.357 -1.064 -0.441
H9 -0.101 2.969 0.189
H10 0.690 1.822 1.287
H11 -1.081 1.841 1.140
H12 2.006 0.973 -0.682
H13 1.088 0.400 -2.093
H14 1.151 2.131 -1.722
H15 1.413 -0.557 1.194
H16 0.376 -3.033 1.550
H17 -1.897 -3.119 0.070
H18 -2.098 -0.667 -1.110

Bonds of each atom but hydrogen, with their lengths:
C1: N2 1.456, H9 1.088, H10 1.096, H11 1.086
N2: C1 1.456, C3 1.458, N4 1.400
C3: N2 1.458, H12 1.097, H13 1.087, H14 1.088
N4: N2 1.400, C5 1.372, C8 1.365
C5: N4 1.372, C6 1.374, H15 1.075
C6: C5 1.374, C7 1.421, H16 1.076
C7: C6 1.421, C8 1.374, H17 1.076
C8: N4 1.365, C7 1.374, H18 1.074

Aromatic bonds: N4:C5, N4:C8, C5:C6, C6:C7, C7:C8

SMILES: CN(C)n1cccc1